Calculated electron affinities of radicals (gas phase, 298.15 K, machine-learned potential, ±0.5 kcal/mol):

radical	anion	electron affinity (kcal/mol)
N#C[CH]C=Cc1ccco1	N#C[CH-]C=Cc1ccco1	43.1
N#Cc1ccc(C=C[NH])cc1	N#Cc1ccc(C=C[NH-])cc1	54.0
N#C[CH]C=CC(F)(F)F	N#C[CH-]C=CC(F)(F)F	58.0
N#C[CH]C=Cc1ccc(C#N)cc1	N#C[CH-]C=Cc1ccc(C#N)cc1	60.0
[NH]C(=O)C=CC1CC1	[NH-]C(=O)C=CC1CC1	66.4
N#Cc1ccc(C=CB([O])O)cc1	N#Cc1ccc(C=CB([O-])O)cc1	82.1